Calculated positions (Å) and forces (kJ/mol/Å, ±0.9), a distorted molecule. Atoms in the order of the SMILES, hydrogens last

**C=C[C@H](CC#N)O/C=C/S(C)(=O)=O**

Energy above the relaxed shape: 399.4 kJ/mol

atom x y z Fx Fy Fz
C1 0.417 2.308 0.935 -568.5 668.5 -212.3
C2 0.655 1.142 1.284 698.5 -29.6 -21.8
C3 -0.130 0.147 1.629 -666.0 -672.6 404.6
C4 -0.158 -0.284 3.222 155.3 33.9 -235.6
C5 1.242 -0.492 3.662 233.3 -156.0 90.1
N6 2.332 -0.777 4.044 -289.8 100.3 -107.5
O7 0.295 -1.154 1.126 24.8 97.9 117.5
C8 0.043 -1.258 -0.125 -150.8 -186.7 -695.6
C9 -0.613 -0.439 -1.055 204.4 -344.9 43.1
S10 -0.892 -1.049 -2.797 -754.0 1069.6 484.2
C11 0.176 -0.043 -3.659 -339.2 -175.9 -458.0
O12 -0.682 -2.368 -2.894 171.4 -736.7 -122.3
O13 -2.300 -0.420 -2.981 407.2 -228.3 -27.7
H14 -0.724 2.651 0.830 218.4 -84.8 31.0
H15 1.010 3.141 0.641 106.1 -8.9 11.5
H16 1.689 0.854 1.329 71.3 -6.5 8.4
H17 -1.233 0.261 1.332 134.5 -1.8 41.7
H18 -0.451 0.570 3.762 -119.9 67.0 81.0
H19 -0.758 -1.210 3.251 26.9 71.4 44.4
H20 0.266 -2.280 -0.701 8.7 182.7 202.6
H21 -1.040 0.482 -0.892 -73.2 182.9 22.8
H22 0.005 0.968 -3.502 -52.8 156.1 41.4
H23 1.063 -0.365 -3.321 365.1 -93.1 13.9
H24 -0.241 -0.362 -4.787 188.1 95.5 242.5